## Computed electron affinities of radicals (gas phase, 298.15 K, machine-learned potential, ±2 kJ/mol)

radical: anion | electron affinity (kJ/mol)
[NH]C(=O)C1Cc2cccc(CO)c2C1: [NH-]C(=O)C1Cc2cccc(CO)c2C1 | 321.6
NC(=O)[C]1Cc2cccc(CO)c2C1: NC(=O)[C-]1Cc2cccc(CO)c2C1 | 152.3
NC(=O)C1Cc2cccc(C[O])c2C1: NC(=O)C1Cc2cccc(C[O-])c2C1 | 234.1